Computed forces (±9 meV/Å), one bond to hydrogen stretched or pressed. Atoms in the order of the SMILES, hydrogens last

molecule,bond,relaxed length (Å),length (Å),"force on H, away from its neighbour (meV/Å)",energy above the relaxed shape (meV)
C[Si](C)(C)c1ccc(N)cc1,C11–H26,1.085,0.998,3778,149
CCc1cccc(CN)c1,C2–H14,1.091,1.419,-4353,973
COC(=O)C1=C[C@@H](N)C1,C1–H12,1.086,1.304,-3996,533
CC(C)(C)C(=O)C(=O)[Si](C)(C)C,C11–H25,1.091,1.200,-2628,159
OC(=S)CCF,O1–H7,0.967,1.257,-5454,1100
CCC[C@@](N)(O)OC,N5–H17,1.012,1.316,-5395,1124